# Conformers (computed, gas phase, atoms numbered as in the SMILES, hydrogens last, ±0.1 kcal/mol)

## COc1c2ncncc2nn1C#Cc1cccc(SC)c1

| conformer | shape | energy above the lowest (kcal/mol) |
| --- | --- | --- |
| 1 | C1-O2-C3-C4 -1°; C17-C18-S19-C20 1° | 0.00 |
| 2 | C1-O2-C3-C4 -2°; C17-C18-S19-C20 -178° | 0.11 |
| 3 | C1-O2-C3-C4 1°; C17-C18-S19-C20 0° | 0.42 |
| 4 | C1-O2-C3-C4 1°; C17-C18-S19-C20 -3° | 0.55 |
| 5 | C1-O2-C3-C4 0°; C17-C18-S19-C20 -58° | 0.99 |

## COc1c[nH]c(C(C)(C)S)c1[C@](C)(N)NC(=O)Nc1conc1C

| conformer | shape | energy above the lowest (kcal/mol) |
| --- | --- | --- |
| 1 | C1-O2-C3-C4 -3°; N5-C6-C7-C8 127°; C6-C7-S10-H36 -174°; C6-C11-C12-C13 107°; C11-C12-N14-H40 -175°; hydrogen bond N14-H···O17 2.14 Å | 0.00 |
| 2 | C1-O2-C3-C4 -1°; N5-C6-C7-C8 -106°; C6-C7-S10-H36 -113°; C6-C11-C12-C13 94°; C11-C12-N14-H40 174°; hydrogen bond N14-H···O17 2.25 Å | 1.74 |
| 3 | C1-O2-C3-C4 -1°; N5-C6-C7-C8 -142°; C6-C7-S10-H36 -71°; C6-C11-C12-C13 57°; C11-C12-N14-H40 -171°; hydrogen bond N14-H···O17 2.16 Å | 2.25 |
| 4 | C1-O2-C3-C4 -2°; N5-C6-C7-C8 -140°; C6-C7-S10-H36 -67°; C6-C11-C12-C13 -83°; C11-C12-N14-H40 -53°; hydrogen bond N14-H···O17 2.26 Å | 2.67 |
| 5 | C1-O2-C3-C4 0°; N5-C6-C7-C8 0°; C6-C7-S10-H36 4°; C6-C11-C12-C13 -3°; C11-C12-N14-H40 -34° | 5.45 |